Computed isomers (isolated molecules, 298.15 K):

**C15H20O (±0.3 kcal/mol)**

isomer	relative enthalpy (kcal/mol)
CC[C@H]1CCC(=O)[C@H](Cc2ccccc2)C1	1.4
CC[C@H]1CCC(=O)[C@@H](Cc2ccccc2)C1	0.0

**C11H11NO2S (±0.2 kcal/mol)**

isomer	relative enthalpy (kcal/mol)
C[S@](=O)/C=C/[C@H](O)c1ccc(C#N)cc1	0.5
C[S@](=O)/C=C/[C@@H](O)c1ccc(C#N)cc1	0.5
C[S@](=O)/C=C\[C@@H](O)c1ccc(C#N)cc1	0.3
C[S@](=O)/C=C\[C@H](O)c1ccc(C#N)cc1	0.0

**C8H13FO2 (±0.5 kcal/mol)**

isomer	relative enthalpy (kcal/mol)
C=C(C)[C@H](O)CC(=O)CCF	24.8
COC(=O)[C@]1(C)CC[C@@H](F)C1	0.0

**C10H16Si (±0.5 kcal/mol)**

isomer	relative enthalpy (kcal/mol)
CC(C)(C)c1ccc([SiH3])cc1	27.7
CC[Si](C)(C)c1ccccc1	3.8
Cc1ccccc1[Si](C)(C)C	0.0

**C8H9NO3 (±0.5 kcal/mol)**

isomer	relative enthalpy (kcal/mol)
C=CON(C(C)=O)c1ccoc1	79.6
C=Cc1coc([C@H](O)C=O)c1N	48.8
COC(=O)[C@H]1CNc2cocc21	39.4
CC(=O)Nc1coc(C(C)=O)c1	15.1
COC(=O)Cc1cncc(O)c1	12.7
NC(=O)c1cccc(O)c1CO	0.0

**C9H16BrClN2O4 (±0.3 kcal/mol)**

isomer	relative enthalpy (kcal/mol)
CN(CBr)[C@]1(COC=O)C[C@@H](N)[C@H](Cl)O[C@H]1O	3.7
CN(CBr)[C@]1(COC=O)C[C@H](N)[C@H](Cl)O[C@@H]1O	3.3
CN(CBr)[C@]1(COC=O)C[C@H](N)[C@@H](Cl)O[C@H]1O	2.7
CN(CBr)[C@]1(COC=O)C[C@H](N)[C@H](Cl)O[C@H]1O	0.0

**C8H12O2 (±0.2 kcal/mol)**

isomer	relative enthalpy (kcal/mol)
C=C[C@H](C=O)C[C@@H](O)C=C	0.1
C=C[C@H](C=O)C[C@H](O)C=C	0.0

**C15H13FO2 (±0.3 kcal/mol)**

isomer	relative enthalpy (kcal/mol)
C=CO[C@H](/C=C\c1ccc(F)cc1)c1ccco1	0.8
C=CO[C@H](/C=C/c1ccc(F)cc1)c1ccco1	0.0